## Computed conformers of CN(Cc1nnn[nH]1)C(=O)N(C)[C@H]1NCN[C@H]2N[C@H](P(C)C)S[C@H]21 (gas phase, atoms numbered as in the SMILES, hydrogens last, ±0.1 kcal/mol)

| conformer | shape | relative energy (kcal/mol) |
| --- | --- | --- |
| 1 | C1-N2-C3-C4 -72°; N2-C3-C4-N5 116°; C1-N2-C9-O10 149°; N2-C9-N11-C12 -45°; C9-N11-C13-N14 -158°; N11 on C13 equatorial; N18 on C17 equatorial; S23 on C24 axial; hydrogen bond N8-H···O10 2.19 Å | 0.00 |
| 2 | C1-N2-C3-C4 70°; N2-C3-C4-N5 -114°; C1-N2-C9-O10 -135°; N2-C9-N11-C12 22°; C9-N11-C13-N14 151°; N11 on C13 equatorial; N18 on C17 equatorial; S23 on C24 axial; hydrogen bond N8-H···O10 2.02 Å | 1.51 |
| 3 | C1-N2-C3-C4 54°; N2-C3-C4-N5 -115°; C1-N2-C9-O10 -3°; N2-C9-N11-C12 -64°; C9-N11-C13-N14 177°; N11 on C13 equatorial; N18 on C17 equatorial; S23 on C24 axial | 1.73 |
| 4 | C1-N2-C3-C4 55°; N2-C3-C4-N5 -108°; C1-N2-C9-O10 -3°; N2-C9-N11-C12 -57°; C9-N11-C13-N14 174°; N11 on C13 equatorial; N18 on C17 equatorial; S23 on C24 axial | 2.36 |
| 5 | C1-N2-C3-C4 144°; N2-C3-C4-N5 -115°; C1-N2-C9-O10 137°; N2-C9-N11-C12 -29°; C9-N11-C13-N14 115°; N11 on C13 equatorial; N18 on C17 equatorial; S23 on C24 axial; hydrogen bond N8-H···O10 2.05 Å | 4.49 |